## Bond strengths, calculated (gas phase, 298.15 K, from a machine-learned potential, ±2 kJ/mol)

### COc1ccc(C(CO)OP(=O)(O)O)cc1

bond: radicals formed; bond dissociation enthalpy (kJ/mol)
O-P: COc1ccc(C(CO)O[P](=O)O)cc1 + [OH]; 527
O-H: COc1ccc(C(CO)OP([O])(=O)O)cc1 + [H]; 495
O-P: COc1ccc(C([O])CO)cc1 + O=[P](O)O; 494
C-H: COc1[c]cc(C(CO)OP(=O)(O)O)cc1 + [H]; 472
C-H: COc1c[c]c(C(CO)OP(=O)(O)O)cc1 + [H]; 471
O-H: COc1ccc(C(C[O])OP(=O)(O)O)cc1 + [H]; 453
C-C: COc1cc[c]cc1 + O=P(O)(O)O[CH]CO; 439
C-O: C[O] + O=P(O)(O)OC(CO)c1cc[c]cc1; 428
C-O: [CH2]C(OP(=O)(O)O)c1ccc(OC)cc1 + [OH]; 414
C-H: [CH2]Oc1ccc(C(CO)OP(=O)(O)O)cc1 + [H]; 409
C-H: COc1ccc(C([CH]O)OP(=O)(O)O)cc1 + [H]; 400
C-H: COc1ccc([C](CO)OP(=O)(O)O)cc1 + [H]; 370
C-O: COc1ccc([CH]CO)cc1 + [O]P(=O)(O)O; 367
C-C: COc1ccc([CH]OP(=O)(O)O)cc1 + [CH2]O; 336
C-O: [CH3] + [O]c1ccc(C(CO)OP(=O)(O)O)cc1; 274

### CP(C)C(CO)OP(=O)(O)O

O-P: CP(C)C(CO)O[P](=O)O + [OH]; 527
O-H: CP(C)C(CO)OP([O])(=O)O + [H]; 500
O-H: CP(C)C(C[O])OP(=O)(O)O + [H]; 453
O-P: CP(C)C([O])CO + O=[P](O)O; 447
C-H: [CH2]P(C)C(CO)OP(=O)(O)O + [H]; 414
C-O: [CH2]C(OP(=O)(O)O)P(C)C + [OH]; 412
C-H: CP(C)[C](CO)OP(=O)(O)O + [H]; 399
C-H: CP(C)C([CH]O)OP(=O)(O)O + [H]; 394
C-O: CP(C)[CH]CO + [O]P(=O)(O)O; 391
C-C: CP(C)[CH]OP(=O)(O)O + [CH2]O; 370
C-P: [CH3] + C[P]C(CO)OP(=O)(O)O; 318
C-P: C[P]C + O=P(O)(O)O[CH]CO; 303

### CS(=O)(=O)C(CO)OP(=O)(O)O

O-P: CS(=O)(=O)C(CO)O[P](=O)O + [OH]; 527
O-H: CS(=O)(=O)C(CO)OP([O])(=O)O + [H]; 491
O-P: CS(=O)(=O)C([O])CO + O=[P](O)O; 486
O-H: CS(=O)(=O)C(C[O])OP(=O)(O)O + [H]; 454
C-H: [CH2]S(=O)(=O)C(CO)OP(=O)(O)O + [H]; 439
C-H: CS(=O)(=O)[C](CO)OP(=O)(O)O + [H]; 408
C-O: [CH2]C(OP(=O)(O)O)S(C)(=O)=O + [OH]; 400
C-O: CS(=O)(=O)[CH]CO + [O]P(=O)(O)O; 400
C-H: CS(=O)(=O)C([CH]O)OP(=O)(O)O + [H]; 395
C-C: CS(=O)(=O)[CH]OP(=O)(O)O + [CH2]O; 366
C-S: [CH3] + O=[S](=O)C(CO)OP(=O)(O)O; 308
C-S: C[S](=O)=O + O=P(O)(O)O[CH]CO; 292

### CSC(O)COP(=O)(O)O

O-P: CSC(O)CO[P](=O)O + [OH]; 525
O-P: CSC(O)C[O] + O=[P](O)O; 484
O-H: CSC([O])COP(=O)(O)O + [H]; 442
O-H: CSC(O)COP([O])(=O)O + [H]; 441
C-H: CSC(O)[CH]OP(=O)(O)O + [H]; 415
C-O: [CH2]C(O)SC + [O]P(=O)(O)O; 401
C-H: [CH2]SC(O)COP(=O)(O)O + [H]; 397
C-H: CS[C](O)COP(=O)(O)O + [H]; 382
C-O: CS[CH]COP(=O)(O)O + [OH]; 378
C-C: CS[CH]O + [CH2]OP(=O)(O)O; 369
C-S: [CH3] + O=P(O)(O)OCC(O)[S]; 315
C-S: C[S] + O=P(O)(O)OC[CH]O; 284

### C[Si](C)(C)C(CO)OP(=O)(O)O

O-P: C[Si](C)(C)C(CO)O[P](=O)O + [OH]; 523
O-H: C[Si](C)(C)C(CO)OP([O])(=O)O + [H]; 488
O-H: C[Si](C)(C)C(C[O])OP(=O)(O)O + [H]; 449
O-P: C[Si](C)(C)C([O])CO + O=[P](O)O; 442
C-H: [CH2][Si](C)(C)C(CO)OP(=O)(O)O + [H]; 423
C-O: [CH2]C(OP(=O)(O)O)[Si](C)(C)C + [OH]; 409
C-O: C[Si](C)(C)[CH]CO + [O]P(=O)(O)O; 393
C-H: C[Si](C)(C)[C](CO)OP(=O)(O)O + [H]; 392
C-Si: [CH3] + C[Si](C)C(CO)OP(=O)(O)O; 390
C-H: C[Si](C)(C)C([CH]O)OP(=O)(O)O + [H]; 390
C-Si: C[Si](C)C + O=P(O)(O)O[CH]CO; 367
C-C: C[Si](C)(C)[CH]OP(=O)(O)O + [CH2]O; 362

### C[Si](C)(C)C(O)COP(=O)(O)O

O-P: C[Si](C)(C)C(O)CO[P](=O)O + [OH]; 527
O-H: C[Si](C)(C)C(O)COP([O])(=O)O + [H]; 490
O-P: C[Si](C)(C)C(O)C[O] + O=[P](O)O; 487
C-H: [CH2][Si](C)(C)C(O)COP(=O)(O)O + [H]; 423
C-H: C[Si](C)(C)C(O)[CH]OP(=O)(O)O + [H]; 408
C-O: [CH2]C(O)[Si](C)(C)C + [O]P(=O)(O)O; 400
O-H: C[Si](C)(C)C([O])COP(=O)(O)O + [H]; 395
C-Si: [CH3] + C[Si](C)C(O)COP(=O)(O)O; 391
C-O: C[Si](C)(C)[CH]COP(=O)(O)O + [OH]; 389
C-H: C[Si](C)(C)[C](O)COP(=O)(O)O + [H]; 370
C-C: C[Si](C)(C)[CH]O + [CH2]OP(=O)(O)O; 364
C-Si: C[Si](C)C + O=P(O)(O)OC[CH]O; 339